Relaxed molecules: calculated positions (Å); atoms in the order of the SMILES, hydrogens last

| atom | x (Å) | y (Å) | z (Å) |
| --- | --- | --- | --- |
| C1 | -0.249 | -2.404 | 0.278 |
| C2 | 0.166 | -1.967 | 1.466 |
| C3 | 1.193 | -0.895 | 1.662 |
| C4 | 0.630 | 0.291 | 2.457 |
| C5 | -0.529 | 0.935 | 1.744 |
| O6 | -1.648 | 1.013 | 2.189 |
| N7 | -0.175 | 1.520 | 0.501 |
| C8 | -0.792 | 1.109 | -0.529 |
| C9 | -0.541 | 1.728 | -1.865 |
| C10 | -0.065 | 0.713 | -2.868 |
| O11 | 0.189 | -0.439 | -2.628 |
| O12 | 0.055 | 1.251 | -4.094 |
| H13 | 0.151 | -2.002 | -0.645 |
| H14 | -1.002 | -3.175 | 0.201 |
| H15 | -0.270 | -2.384 | 2.369 |
| H16 | 1.563 | -0.556 | 0.694 |
| H17 | 2.046 | -1.295 | 2.214 |
| H18 | 1.406 | 1.044 | 2.596 |
| H19 | 0.272 | -0.033 | 3.433 |
| H20 | -1.523 | 0.300 | -0.475 |
| H21 | -1.458 | 2.179 | -2.250 |
| H22 | 0.203 | 2.518 | -1.779 |
| H23 | 0.378 | 0.549 | -4.673 |

Bonds of each atom but hydrogen, with their lengths:
C1: C2 1.332, H13 1.083, H14 1.080
C2: C1 1.332, C3 1.497, H15 1.086
C3: C2 1.497, C4 1.535, H16 1.090, H17 1.092
C4: C3 1.535, C5 1.505, H18 1.090, H19 1.089
C5: C4 1.505, O6 1.207, N7 1.419
O6: C5 1.207
N7: C5 1.419, C8 1.269
C8: N7 1.269, C9 1.494, H20 1.092
C9: C8 1.494, C10 1.504, H21 1.092, H22 1.089
C10: C9 1.504, O11 1.204, O12 1.344
O11: C10 1.204
O12: C10 1.344, H23 0.966

Double bonds: C1=C2, C5=O6, N7=C8, C10=O11

N7=C8 E: C5 and C9 on opposite sides

SMILES: C=CCCC(=O)/N=C/CC(=O)O

| atom | x (Å) | y (Å) | z (Å) |
| --- | --- | --- | --- |
| C1 | 4.354 | -1.440 | -0.719 |
| O2 | 4.047 | -0.036 | -0.731 |
| C3 | 2.769 | 0.252 | -0.499 |
| O4 | 1.907 | -0.556 | -0.261 |
| C5 | 2.543 | 1.737 | -0.550 |
| N6 | 1.396 | 2.266 | -0.596 |
| C7 | 0.207 | 1.500 | -0.685 |
| O8 | -0.230 | 1.166 | -1.753 |
| C9 | -0.490 | 1.332 | 0.649 |
| C10 | -1.676 | 0.416 | 0.582 |
| C11 | -1.494 | -0.946 | 0.344 |
| C12 | -2.581 | -1.806 | 0.278 |
| C13 | -3.852 | -1.283 | 0.450 |
| F14 | -4.907 | -2.113 | 0.389 |
| C15 | -4.070 | 0.060 | 0.681 |
| C16 | -2.968 | 0.907 | 0.744 |
| H17 | 3.788 | -1.947 | -1.494 |
| H18 | 4.106 | -1.866 | 0.249 |
| H19 | 5.418 | -1.504 | -0.910 |
| H20 | 3.427 | 2.367 | -0.536 |
| H21 | -0.784 | 2.329 | 0.983 |
| H22 | 0.250 | 0.969 | 1.364 |
| H23 | -0.494 | -1.330 | 0.199 |
| H24 | -2.459 | -2.863 | 0.094 |
| H25 | -5.077 | 0.427 | 0.807 |
| H26 | -3.122 | 1.962 | 0.923 |

Bonds of each atom but hydrogen, with their lengths:
C1: O2 1.437, H17 1.085, H18 1.086, H19 1.083
O2: C1 1.437, C3 1.330
C3: O2 1.330, O4 1.205, C5 1.503
O4: C3 1.205
C5: C3 1.503, N6 1.264, H20 1.086
N6: C5 1.264, C7 1.417
C7: N6 1.417, O8 1.201, C9 1.514
O8: C7 1.201
C9: C7 1.514, C10 1.500, H21 1.092, H22 1.091
C10: C9 1.500, C11 1.395, C16 1.392
C11: C10 1.395, C12 1.388, H23 1.081
C12: C11 1.388, C13 1.385, H24 1.080
C13: C12 1.385, F14 1.344, C15 1.380
F14: C13 1.344
C15: C13 1.380, C16 1.391, H25 1.079
C16: C10 1.392, C15 1.391, H26 1.081

Double bonds: C3=O4, C5=N6, C7=O8
Aromatic bonds: C10:C11, C10:C16, C11:C12, C12:C13, C13:C15, C15:C16

C5=N6 Z: C3 and C7 on the same side

SMILES: COC(=O)/C=N\C(=O)Cc1ccc(F)cc1

| atom | x (Å) | y (Å) | z (Å) |
| --- | --- | --- | --- |
| C1 | -0.130 | 1.745 | 3.188 |
| C2 | 0.406 | 1.447 | 2.151 |
| C3 | 1.043 | 1.100 | 0.880 |
| N4 | 0.659 | -0.239 | 0.454 |
| C5 | 0.052 | -0.314 | -0.664 |
| C6 | -0.368 | -1.605 | -1.183 |
| C7 | -1.006 | -1.765 | -2.340 |
| F8 | -1.311 | -0.725 | -3.127 |
| H9 | -0.600 | 2.003 | 4.103 |
| H10 | 2.125 | 1.110 | 1.015 |
| H11 | 0.791 | 1.860 | 0.131 |
| H12 | -0.174 | 0.571 | -1.265 |
| H13 | -0.152 | -2.483 | -0.593 |
| H14 | -1.332 | -2.707 | -2.752 |

Bonds of each atom but hydrogen, with their lengths:
C1: C2 1.205, H9 1.061
C2: C1 1.205, C3 1.463
C3: C2 1.463, N4 1.457, H10 1.090, H11 1.096
N4: C3 1.457, C5 1.274
C5: N4 1.274, C6 1.453, H12 1.093
C6: C5 1.453, C7 1.331, H13 1.080
C7: C6 1.331, F8 1.339, H14 1.079
F8: C7 1.339

Double bonds: N4=C5, C6=C7
Triple bond: C1#C2

N4=C5 E: C3 and C6 on opposite sides
C6=C7 Z: C5 and F8 on the same side

SMILES: C#CC/N=C/C=C\F

| atom | x (Å) | y (Å) | z (Å) |
| --- | --- | --- | --- |
| N1 | -0.672 | 3.885 | -4.671 |
| C2 | -0.988 | 3.300 | -3.722 |
| C3 | -1.375 | 2.575 | -2.549 |
| C4 | -1.975 | 1.319 | -2.669 |
| C5 | -2.347 | 0.617 | -1.535 |
| C6 | -2.118 | 1.158 | -0.268 |
| N7 | -2.551 | 0.473 | 0.881 |
| C8 | -1.750 | -0.332 | 1.471 |
| C9 | -0.386 | -0.653 | 1.093 |
| C10 | 0.335 | -1.530 | 1.816 |
| C11 | 1.692 | -1.945 | 1.553 |
| C12 | 2.423 | -2.848 | 2.290 |
| C13 | 3.728 | -3.056 | 1.778 |
| C14 | 3.968 | -2.307 | 0.661 |
| S15 | 2.619 | -1.351 | 0.225 |
| C16 | -1.530 | 2.419 | -0.149 |
| C17 | -1.156 | 3.122 | -1.283 |
| H18 | -2.145 | 0.901 | -3.650 |
| H19 | -2.820 | -0.351 | -1.617 |
| H20 | -2.136 | -0.835 | 2.356 |
| H21 | 0.033 | -0.173 | 0.216 |
| H22 | -0.125 | -1.989 | 2.686 |
| H23 | 2.025 | -3.339 | 3.166 |
| H24 | 4.452 | -3.726 | 2.214 |
| H25 | 4.867 | -2.266 | 0.070 |
| H26 | -1.371 | 2.838 | 0.834 |
| H27 | -0.695 | 4.095 | -1.194 |

Bonds of each atom but hydrogen, with their lengths:
N1: C2 1.159
C2: N1 1.159, C3 1.432
C3: C2 1.432, C4 1.397, C17 1.396
C4: C3 1.397, C5 1.385, H18 1.080
C5: C4 1.385, C6 1.397, H19 1.080
C6: C5 1.397, N7 1.406, C16 1.396
N7: C6 1.406, C8 1.280
C8: N7 1.280, C9 1.451, H20 1.089
C9: C8 1.451, C10 1.346, H21 1.084
C10: C9 1.346, C11 1.443, H22 1.086
C11: C10 1.443, C12 1.376, S15 1.725
C12: C11 1.376, C13 1.417, H23 1.080
C13: C12 1.417, C14 1.366, H24 1.079
C14: C13 1.366, S15 1.710, H25 1.077
S15: C11 1.725, C14 1.710
C16: C6 1.396, C17 1.386, H26 1.080
C17: C3 1.396, C16 1.386, H27 1.080

Double bonds: N7=C8, C9=C10
Triple bond: N1#C2
Aromatic bonds: C3:C4, C3:C17, C4:C5, C5:C6, C6:C16, C11:C12, C11:S15, C12:C13, C13:C14, C14:S15, C16:C17

N7=C8 Z: C6 and C9 on the same side
C9=C10 E: C8 and C11 on opposite sides

SMILES: N#Cc1ccc(/N=C\C=C\c2cccs2)cc1